## Reaction thermochemistry, calculated (isolated molecules, 298.15 K, ±0.7 kcal/mol)

{"reaction": "Oc1cc(Cl)[nH]c1Cl + O[N+](=O)[O-] (nitric acid) -> O=[N+]([O-])c1c(Cl)[nH]c(Cl)c1O + O (water)", "type": "nitration of the aromatic ring with nitric acid", "reaction_enthalpy_kcal_per_mol": -29.2}
{"reaction": "Oc1cc(Cl)c(CNC2CCCNC2)s1 + ClCl (chlorine) -> Oc1sc(CNC2CCCNC2)c(Cl)c1Cl + Cl (hydrogen chloride)", "type": "chlorination of the aromatic ring", "reaction_enthalpy_kcal_per_mol": -29.8}
{"reaction": "Oc1cc(F)co1 + O[N+](=O)[O-] (nitric acid) -> O=[N+]([O-])c1oc(O)cc1F + O (water)", "type": "nitration of the aromatic ring with nitric acid", "reaction_enthalpy_kcal_per_mol": -23.8}